Geometry of C#C/C=C\[S@](C)=O, C5H6OS (computed, isolated molecules, Å, at the energy minimum):

13
C#C/C=C\[S@](C)=O C5H6OS
H 1.972 -0.589 -0.974
O 2.228 -0.455 1.668
C -0.100 -0.875 -1.384
C -2.583 -0.908 -0.515
H 0.053 -1.064 -2.438
H -0.495 1.539 0.552
S 0.845 -0.340 1.154
H 0.422 1.786 2.068
C 0.955 -0.606 -0.604
C -1.441 -0.900 -0.906
C 0.467 1.417 1.046
H 1.263 1.915 0.498
H -3.586 -0.920 -0.166

Rotational constants (GHz): 4.355, 1.410, 1.264